Relaxed molecules: computed positions (Å); atoms in the order of the SMILES, hydrogens last

| atom | x (Å) | y (Å) | z (Å) |
| --- | --- | --- | --- |
| C1 | -0.64 | -0.52 | -2.26 |
| C2 | -0.45 | 0.99 | -2.27 |
| C3 | -0.92 | 1.64 | -0.97 |
| C4 | -0.17 | 1.18 | 0.20 |
| C5 | 0.46 | 0.78 | 1.15 |
| C6 | 1.20 | 0.28 | 2.31 |
| O7 | 0.55 | -0.79 | 2.97 |
| C8 | 0.46 | -1.94 | 2.14 |
| H9 | -0.31 | -0.96 | -3.20 |
| H10 | -1.69 | -0.78 | -2.13 |
| H11 | -0.08 | -0.98 | -1.45 |
| H12 | -1.01 | 1.43 | -3.09 |
| H13 | 0.60 | 1.23 | -2.43 |
| H14 | -1.98 | 1.43 | -0.81 |
| H15 | -0.82 | 2.73 | -1.04 |
| H16 | 2.20 | -0.03 | 1.99 |
| H17 | 1.31 | 1.06 | 3.06 |
| H18 | -0.15 | -1.74 | 1.26 |
| H19 | -0.01 | -2.72 | 2.74 |
| H20 | 1.45 | -2.28 | 1.83 |

Bonds of each atom but hydrogen, with their lengths:
C1: C2 1.52, H9 1.09, H10 1.09, H11 1.09
C2: C1 1.52, C3 1.53, H12 1.09, H13 1.09
C3: C2 1.53, C4 1.46, H14 1.09, H15 1.10
C4: C3 1.46, C5 1.21
C5: C4 1.21, C6 1.46
C6: C5 1.46, O7 1.42, H16 1.09, H17 1.09
O7: C6 1.42, C8 1.42
C8: O7 1.42, H18 1.09, H19 1.09, H20 1.09

Triple bond: C4#C5

SMILES: CCCC#CCOC

---

| atom | x (Å) | y (Å) | z (Å) |
| --- | --- | --- | --- |
| O1 | -2.70 | 3.60 | 2.49 |
| B2 | -2.43 | 2.54 | 1.67 |
| O3 | -3.48 | 1.96 | 1.02 |
| C4 | -1.00 | 1.98 | 1.44 |
| C5 | -0.76 | 0.93 | 0.63 |
| C6 | 0.55 | 0.37 | 0.40 |
| C7 | 0.78 | -0.68 | -0.42 |
| C8 | 2.11 | -1.21 | -0.63 |
| C9 | 2.43 | -2.25 | -1.42 |
| C10 | 1.44 | -3.02 | -2.23 |
| F11 | 2.05 | -3.97 | -2.94 |
| F12 | 0.52 | -3.63 | -1.47 |
| F13 | 0.76 | -2.25 | -3.09 |
| H14 | -1.92 | 3.96 | 2.91 |
| H15 | -4.31 | 2.38 | 1.23 |
| H16 | -0.15 | 2.42 | 1.94 |
| H17 | -1.59 | 0.46 | 0.11 |
| H18 | 1.39 | 0.83 | 0.91 |
| H19 | -0.06 | -1.14 | -0.94 |
| H20 | 2.91 | -0.72 | -0.09 |
| H21 | 3.45 | -2.58 | -1.51 |

Bonds of each atom but hydrogen, with their lengths:
O1: B2 1.37, H14 0.96
B2: O1 1.37, O3 1.36, C4 1.55
O3: B2 1.36, H15 0.95
C4: B2 1.55, C5 1.35, H16 1.08
C5: C4 1.35, C6 1.44, H17 1.09
C6: C5 1.44, C7 1.35, H18 1.09
C7: C6 1.35, C8 1.45, H19 1.09
C8: C7 1.45, C9 1.34, H20 1.08
C9: C8 1.34, C10 1.49, H21 1.08
C10: C9 1.49, F11 1.33, F12 1.34, F13 1.34
F11: C10 1.33
F12: C10 1.34
F13: C10 1.34

Double bonds: C4=C5, C6=C7, C8=C9

SMILES: OB(O)/C=C/C=C/C=C\C(F)(F)F

---

| atom | x (Å) | y (Å) | z (Å) |
| --- | --- | --- | --- |
| N1 | 0.62 | 3.01 | -1.43 |
| C2 | 0.00 | 2.05 | -1.28 |
| C3 | -0.76 | 0.82 | -1.04 |
| C4 | -0.56 | 0.31 | 0.38 |
| C5 | -1.39 | -0.93 | 0.62 |
| O6 | -1.99 | -1.50 | -0.26 |
| C7 | 0.91 | 0.02 | 0.66 |
| C8 | 1.52 | -1.25 | 0.30 |
| O9 | 1.19 | -0.95 | 1.66 |
| H10 | -1.81 | 1.02 | -1.23 |
| H11 | -0.44 | 0.06 | -1.76 |
| H12 | -0.90 | 1.06 | 1.10 |
| H13 | -1.42 | -1.30 | 1.66 |
| H14 | 1.54 | 0.90 | 0.71 |
| H15 | 0.91 | -2.02 | -0.16 |
| H16 | 2.58 | -1.29 | 0.09 |

Bonds of each atom but hydrogen, with their lengths:
N1: C2 1.15
C2: N1 1.15, C3 1.47
C3: C2 1.47, C4 1.52, H10 1.09, H11 1.09
C4: C3 1.52, C5 1.51, C7 1.52, H12 1.09
C5: C4 1.51, O6 1.21, H13 1.10
O6: C5 1.21
C7: C4 1.52, C8 1.45, O9 1.42, H14 1.08
C8: C7 1.45, O9 1.43, H15 1.08, H16 1.08
O9: C7 1.42, C8 1.43

Double bond: C5=O6
Triple bond: N1#C2

SMILES: N#CC[C@@H](C=O)[C@@H]1CO1

---

| atom | x (Å) | y (Å) | z (Å) |
| --- | --- | --- | --- |
| O1 | -3.12 | 0.60 | -0.95 |
| C2 | -2.82 | 1.00 | 0.33 |
| O3 | -1.54 | 0.50 | 0.79 |
| C4 | -0.45 | 1.03 | 0.25 |
| S5 | -0.41 | 2.17 | -0.92 |
| C6 | 0.78 | 0.39 | 0.84 |
| C7 | 0.99 | -0.99 | 0.25 |
| C8 | 1.63 | -1.11 | -1.10 |
| C9 | 2.39 | -1.52 | 0.14 |
| H10 | -2.58 | 1.14 | -1.54 |
| H11 | -3.53 | 0.56 | 1.01 |
| H12 | -2.78 | 2.09 | 0.43 |
| H13 | 0.66 | 0.33 | 1.92 |
| H14 | 1.64 | 1.02 | 0.61 |
| H15 | 0.21 | -1.70 | 0.49 |
| H16 | 1.93 | -0.19 | -1.58 |
| H17 | 1.28 | -1.88 | -1.76 |
| H18 | 2.54 | -2.57 | 0.31 |
| H19 | 3.19 | -0.88 | 0.47 |

Bonds of each atom but hydrogen, with their lengths:
O1: C2 1.37, H10 0.97
C2: O1 1.37, O3 1.45, H11 1.08, H12 1.10
O3: C2 1.45, C4 1.33
C4: O3 1.33, S5 1.63, C6 1.51
S5: C4 1.63
C6: C4 1.51, C7 1.52, H13 1.09, H14 1.09
C7: C6 1.52, C8 1.50, C9 1.50, H15 1.08
C8: C7 1.50, C9 1.51, H16 1.08, H17 1.07
C9: C7 1.50, C8 1.51, H18 1.07, H19 1.08

Double bond: C4=S5

SMILES: OCOC(=S)CC1CC1

---

| atom | x (Å) | y (Å) | z (Å) |
| --- | --- | --- | --- |
| C1 | 1.96 | 0.71 | -2.55 |
| C2 | 0.77 | 0.73 | -3.16 |
| C3 | -0.48 | 0.08 | -2.65 |
| C4 | -0.28 | -0.78 | -1.45 |
| C5 | -0.75 | -0.50 | -0.23 |
| C6 | -0.53 | -1.36 | 0.95 |
| C7 | -1.52 | -1.37 | 2.09 |
| C8 | -0.14 | -0.82 | 2.31 |
| C9 | 0.05 | 0.62 | 2.63 |
| C10 | 0.66 | 1.58 | 1.71 |
| O11 | -0.76 | 1.57 | 1.95 |
| H12 | 2.10 | 0.19 | -1.61 |
| H13 | 2.81 | 1.20 | -2.98 |
| H14 | 0.68 | 1.26 | -4.10 |
| H15 | -0.92 | -0.50 | -3.46 |
| H16 | -1.22 | 0.86 | -2.42 |
| H17 | 0.31 | -1.69 | -1.59 |
| H18 | -1.33 | 0.41 | -0.08 |
| H19 | -0.08 | -2.31 | 0.71 |
| H20 | -1.79 | -2.32 | 2.53 |
| H21 | -2.31 | -0.64 | 2.03 |
| H22 | 0.54 | -1.46 | 2.86 |
| H23 | 0.14 | 0.82 | 3.70 |
| H24 | 1.17 | 2.45 | 2.11 |
| H25 | 0.95 | 1.25 | 0.73 |

Bonds of each atom but hydrogen, with their lengths:
C1: C2 1.34, H12 1.08, H13 1.07
C2: C1 1.34, C3 1.50, H14 1.08
C3: C2 1.50, C4 1.49, H15 1.09, H16 1.10
C4: C3 1.49, C5 1.34, H17 1.09
C5: C4 1.34, C6 1.48, H18 1.09
C6: C5 1.48, C7 1.51, C8 1.51, H19 1.08
C7: C6 1.51, C8 1.50, H20 1.08, H21 1.08
C8: C6 1.51, C7 1.50, C9 1.49, H22 1.08
C9: C8 1.49, C10 1.46, O11 1.42, H23 1.09
C10: C9 1.46, O11 1.44, H24 1.08, H25 1.07
O11: C9 1.42, C10 1.44

Double bonds: C1=C2, C4=C5

SMILES: C=CC/C=C/[C@@H]1C[C@@H]1[C@H]1CO1

---

| atom | x (Å) | y (Å) | z (Å) |
| --- | --- | --- | --- |
| C1 | -3.32 | 0.73 | 2.05 |
| O2 | -1.89 | 0.70 | 1.96 |
| C3 | -1.40 | 1.01 | 0.75 |
| O4 | -2.09 | 1.29 | -0.20 |
| C5 | 0.08 | 0.94 | 0.73 |
| C6 | 0.79 | 1.80 | -0.27 |
| C7 | 0.71 | 0.33 | -0.51 |
| C8 | 1.91 | -0.49 | -0.30 |
| C9 | 2.28 | -1.62 | -0.92 |
| C10 | 1.60 | -2.39 | -1.99 |
| F11 | 0.46 | -1.78 | -2.48 |
| H12 | -3.55 | 0.44 | 3.06 |
| H13 | -3.69 | 1.73 | 1.83 |
| H14 | -3.75 | 0.03 | 1.34 |
| H15 | 0.55 | 0.74 | 1.68 |
| H16 | 1.75 | 2.21 | 0.03 |
| H17 | 0.17 | 2.43 | -0.89 |
| H18 | 0.00 | 0.01 | -1.26 |
| H19 | 2.58 | -0.12 | 0.46 |
| H20 | 3.22 | -2.08 | -0.60 |
| H21 | 2.28 | -2.54 | -2.83 |
| H22 | 1.30 | -3.38 | -1.62 |

Bonds of each atom but hydrogen, with their lengths:
C1: O2 1.43, H12 1.08, H13 1.09, H14 1.09
O2: C1 1.43, C3 1.34
C3: O2 1.34, O4 1.21, C5 1.48
O4: C3 1.21
C5: C3 1.48, C6 1.50, C7 1.52, H15 1.08
C6: C5 1.50, C7 1.49, H16 1.09, H17 1.08
C7: C5 1.52, C6 1.49, C8 1.47, H18 1.08
C8: C7 1.47, C9 1.34, H19 1.08
C9: C8 1.34, C10 1.48, H20 1.09
C10: C9 1.48, F11 1.38, H21 1.09, H22 1.10
F11: C10 1.38

Double bonds: C3=O4, C8=C9

SMILES: COC(=O)[C@@H]1C[C@H]1/C=C\CF